Conformers, calculated (gas phase, atoms numbered as in the SMILES, hydrogens last, machine-learned potential, ±0.4 kJ/mol)

C=C[C@@H](S/C=C/C(=C)C)[N+](=O)[O-]:

conformer: shape | ΔE (kJ/mol)
1: C1-C2-C3-S4 118°; C2-C3-S4-C5 49°; C3-S4-C5-C6 -134°; C5-C6-C7-C8 -180°; C2-C3-N10-O11 133° | 0.00
2: C1-C2-C3-S4 115°; C2-C3-S4-C5 179°; C3-S4-C5-C6 -136°; C5-C6-C7-C8 178°; C2-C3-N10-O11 -44° | 0.18
3: C1-C2-C3-S4 -120°; C2-C3-S4-C5 45°; C3-S4-C5-C6 -139°; C5-C6-C7-C8 180°; C2-C3-N10-O11 -76° | 1.03
4: C1-C2-C3-S4 119°; C2-C3-S4-C5 -172°; C3-S4-C5-C6 134°; C5-C6-C7-C8 -180°; C2-C3-N10-O11 145° | 1.14

C=C[C@@H](S/C=C/C(=C)C)c1ccccc1:

1: C1-C2-C3-S4 110°; C2-C3-S4-C5 172°; C3-S4-C5-C6 143°; C5-C6-C7-C8 -179°; C2-C3-C10-C11 115° | 0.00
2: C1-C2-C3-S4 115°; C2-C3-S4-C5 -61°; C3-S4-C5-C6 153°; C5-C6-C7-C8 -179°; C2-C3-C10-C11 117° | 0.83
3: C1-C2-C3-S4 114°; C2-C3-S4-C5 -60°; C3-S4-C5-C6 165°; C5-C6-C7-C8 -180°; C2-C3-C10-C11 119° | 0.91
4: C1-C2-C3-S4 119°; C2-C3-S4-C5 75°; C3-S4-C5-C6 -141°; C5-C6-C7-C8 179°; C2-C3-C10-C11 176° | 2.25
5: C1-C2-C3-S4 4°; C2-C3-S4-C5 74°; C3-S4-C5-C6 144°; C5-C6-C7-C8 -178°; C2-C3-C10-C11 153° | 2.71